Isomers, calculated (gas phase, 298.15 K)

C9H8ClNO (±0.9 kJ/mol):

{"isomer": "O=C(/C=C\\c1ccncc1)CCl", "enthalpy_above_the_lowest_of_these_kj_per_mol": 22}
{"isomer": "O=C(/C=C/c1ccncc1)CCl", "enthalpy_above_the_lowest_of_these_kj_per_mol": 0}

C11H18N4O6S2 (±1.4 kJ/mol):

{"isomer": "NS(=O)(=O)[C@@H]1CN[C@H](C(=O)[C@H]2CCN(C(=O)NC(=O)O)C2)SC1", "enthalpy_above_the_lowest_of_these_kj_per_mol": 1}
{"isomer": "NS(=O)(=O)[C@@H]1CN[C@@H](C(=O)[C@@H]2CCN(C(=O)NC(=O)O)C2)SC1", "enthalpy_above_the_lowest_of_these_kj_per_mol": 0}

C7H5N3 (±1.9 kJ/mol):

{"isomer": "C=Cc1ccc(C#N)nn1", "enthalpy_above_the_lowest_of_these_kj_per_mol": 183}
{"isomer": "C=Cc1nccc(C#N)n1", "enthalpy_above_the_lowest_of_these_kj_per_mol": 86}
{"isomer": "c1cnc2cncnc2c1", "enthalpy_above_the_lowest_of_these_kj_per_mol": 0}

C4H6ClNO2 (±0.8 kJ/mol):

{"isomer": "O=C(CO)/N=C\\CCl", "enthalpy_above_the_lowest_of_these_kj_per_mol": 6}
{"isomer": "O=C(CO)/N=C/CCl", "enthalpy_above_the_lowest_of_these_kj_per_mol": 0}

C8H8ClNO3 (±1 kJ/mol):

{"isomer": "O=C(Cc1ccco1)O/N=C\\CCl", "enthalpy_above_the_lowest_of_these_kj_per_mol": 1}
{"isomer": "O=C(Cc1ccco1)O/N=C/CCl", "enthalpy_above_the_lowest_of_these_kj_per_mol": 0}

C9H18O2 (±0.9 kJ/mol):

{"isomer": "CCO[C@@H]1CCCC[C@@H]1OC", "enthalpy_above_the_lowest_of_these_kj_per_mol": 1}
{"isomer": "CCO[C@@H]1CCCC[C@H]1OC", "enthalpy_above_the_lowest_of_these_kj_per_mol": 0}